Electron affinities of radicals (calculated, gas phase, 298.15 K, from a machine-learned potential, ±2 kJ/mol)

| radical | anion | electron affinity (kJ/mol) |
| --- | --- | --- |
| CC(C)CC=NCC[NH] | CC(C)CC=NCC[NH-] | 101.9 |